Computed conformers (isolated molecules, atoms numbered as in the SMILES, hydrogens last, ±0.4 kJ/mol)

C[C@@H]1CCN[C@@H](NC(=O)n2cnc(F)n2)[C@@H]1/C=N\O

conformer: shape | relative energy (kJ/mol)
1: N5-C6-N7-C8 -153°; C6-N7-C8-O9 2°; N7-C8-N10-C11 179°; C6-C16-C17-N18 140°; C17-N18-O19-H34 -177°; C1 on C2 equatorial; N7 on C6 axial; C17 on C16 axial | 0.00
2: N5-C6-N7-C8 -178°; C6-N7-C8-O9 -7°; N7-C8-N10-C11 179°; C6-C16-C17-N18 74°; C17-N18-O19-H34 177°; C1 on C2 equatorial; N7 on C6 axial; C17 on C16 axial | 8.85
3: N5-C6-N7-C8 59°; C6-N7-C8-O9 5°; N7-C8-N10-C11 -178°; C6-C16-C17-N18 156°; C17-N18-O19-H34 -177°; C1 on C2 axial; N7 on C6 equatorial; C17 on C16 equatorial | 9.07
4: N5-C6-N7-C8 -100°; C6-N7-C8-O9 2°; N7-C8-N10-C11 -179°; C6-C16-C17-N18 -34°; C17-N18-O19-H34 178°; C1 on C2 axial; N7 on C6 equatorial; C17 on C16 equatorial | 9.61
5: N5-C6-N7-C8 -119°; C6-N7-C8-O9 -2°; N7-C8-N10-C11 178°; C6-C16-C17-N18 154°; C17-N18-O19-H34 -178°; C1 on C2 axial; N7 on C6 equatorial; C17 on C16 equatorial | 9.73

C[C@@H]1CCN[C@H](OC(=O)[C@@H]2C[C@@H]2C(=O)O)C1

1: N5-C6-O7-C8 155°; C6-O7-C8-O9 1°; O7-C8-C10-C11 -148°; C11-C12-C13-O14 35°; C12-C13-O15-H31 -179°; C1 on C2 axial; O7 on C6 axial | 0.00
2: N5-C6-O7-C8 156°; C6-O7-C8-O9 2°; O7-C8-C10-C11 -152°; C11-C12-C13-O14 -150°; C12-C13-O15-H31 -179°; C1 on C2 axial; O7 on C6 axial | 0.10
3: N5-C6-O7-C8 145°; C6-O7-C8-O9 7°; O7-C8-C10-C11 139°; C11-C12-C13-O14 -34°; C12-C13-O15-H31 -180°; C1 on C2 equatorial; O7 on C6 equatorial | 1.49
4: N5-C6-O7-C8 155°; C6-O7-C8-O9 -4°; O7-C8-C10-C11 -31°; C11-C12-C13-O14 -30°; C12-C13-O15-H31 179°; C1 on C2 equatorial; O7 on C6 equatorial | 3.19
5: N5-C6-O7-C8 157°; C6-O7-C8-O9 1°; O7-C8-C10-C11 -150°; C11-C12-C13-O14 -150°; C12-C13-O15-H31 -179°; C1 on C2 equatorial; O7 on C6 equatorial | 3.90